Relaxed molecules: computed positions (Å); atoms in the order of the SMILES, hydrogens last

C=C[C@H](CCO)N/C=C\OC(F)(F)F:

Angles: C1–C2–C3 124°, C2–C3–C4 112°, C2–C3–N7 112°, C4–C3–N7 109°, C3–C4–C5 114°, C4–C5–O6 113°, C3–N7–C8 116°, N7–C8–C9 125°, C8–C9–O10 118°, C9–O10–C11 116°, O10–C11–F12 108°, O10–C11–F13 112°, O10–C11–F14 112°, F12–C11–F13 109°, F12–C11–F14 109°, F13–C11–F14 107°

26
C=C[C@H](CCO)N/C=C\OC(F)(F)F
C -0.023 1.494 -2.756
C -0.070 1.512 -1.427
C -0.979 0.645 -0.605
C -1.908 1.473 0.277
C -2.962 0.652 1.002
O -2.435 -0.151 2.041
N -0.221 -0.299 0.235
C 0.518 -1.270 -0.439
C 1.693 -1.743 -0.035
O 2.267 -1.179 1.105
C 3.464 -1.673 1.462
F 3.874 -1.019 2.530
F 3.406 -2.973 1.754
F 4.378 -1.534 0.500
H -0.668 0.840 -3.329
H 0.655 2.129 -3.309
H 0.589 2.172 -0.869
H -1.587 0.038 -1.282
H -1.316 2.031 1.009
H -2.406 2.207 -0.359
H -3.686 1.316 1.469
H -3.504 0.036 0.274
H -1.705 -0.646 1.654
H 0.338 0.184 0.928
H 0.063 -1.695 -1.321
H 2.226 -2.548 -0.511

O/C(=C\[C@H]1CO1)Cc1cccs1:

Angles: O1–C2–C3 125°, O1–C2–C7 110°, C3–C2–C7 125°, C2–C3–C4 125°, C3–C4–C5 122°, C3–C4–O6 117°, C5–C4–O6 59°, C4–C5–O6 60°, C4–O6–C5 61°, C2–C7–C8 115°, C7–C8–C9 128°, C7–C8–S12 121°, C9–C8–S12 111°, C8–C9–C10 113°, C9–C10–C11 112°, C10–C11–S12 112°, C8–S12–C11 92°

22
O/C(=C\[C@H]1CO1)Cc1cccs1
O -1.937 -1.167 -1.338
C -0.999 -0.496 -0.625
C 0.190 -0.105 -1.103
C 0.684 -0.364 -2.471
C 0.944 -1.718 -2.971
O -0.225 -1.004 -3.398
C -1.492 -0.239 0.771
C -0.504 0.401 1.689
C -0.352 1.732 1.968
C 0.724 1.998 2.859
C 1.372 0.860 3.242
S 0.677 -0.530 2.524
H -1.596 -1.263 -2.244
H 0.845 0.449 -0.447
H 1.248 0.439 -2.931
H 0.746 -2.555 -2.312
H 1.676 -1.877 -3.752
H -1.838 -1.193 1.175
H -2.379 0.395 0.700
H -0.993 2.492 1.544
H 0.999 2.983 3.202
H 2.209 0.763 3.913